**Geometry (computed, gas phase, Å, at the energy minimum)**

CS[C@H]1CC[C@H]1N, C5H11NS:

Rotational constants (GHz): 3.280, 1.819, 1.365

18
CS[C@H]1CC[C@H]1N
C -0.7066 -0.4329 -0.0396
H 1.1438 2.3533 0.7056
S 0.4241 -1.1799 -1.2253
C -0.1156 0.7572 0.7633
N 0.8330 1.6126 0.0920
H -0.4057 -2.2879 1.2037
H 0.3333 0.9327 -2.3796
C -0.7100 -1.2463 1.2765
C 0.3050 -0.2442 1.8670
H 1.3284 -0.5815 1.7057
H 1.6475 1.0698 -0.1700
H -0.8998 -0.2069 -2.9823
H -1.6637 -0.2655 -0.5322
H 0.8007 -0.4228 -3.4322
H 0.1821 0.0626 2.9035
H -1.6803 -1.1911 1.7662
H -0.9445 1.3724 1.1181
C 0.1282 -0.1015 -2.6405

NCc1cccc(OCS)c1, C8H11NOS:

Rotational constants (GHz): 1.293, 0.653, 0.469

22
NCc1cccc(OCS)c1
C -1.0172 1.7367 -0.7842
C -0.5682 -1.0048 -0.6728
C -1.4297 0.9144 -1.8309
H -1.9322 1.3406 -2.6878
H 2.2902 -3.5685 -0.5803
H -1.1977 2.8029 -0.8265
H -0.1760 -2.6376 1.3296
S 2.0131 -2.7606 0.4477
C -1.2052 -0.4509 -1.7828
C -0.1513 -0.1907 0.3733
O -0.4191 -2.3648 -0.7066
C 0.1572 2.0678 1.4234
N 1.5491 2.4914 1.2535
H 2.1411 1.6747 1.1626
H 0.0845 1.5426 2.3762
H 1.6409 2.9967 0.3807
H -0.0019 -4.0481 0.2719
C -0.3727 1.1887 0.3181
C 0.2160 -2.9916 0.3761
H 0.3580 -0.5970 1.2357
H -1.5217 -1.1059 -2.5813
H -0.4573 2.9641 1.5045

CN(C)CC(=N)OCc1cccs1, C9H14N2OS:

Rotational constants (GHz): 1.455, 0.337, 0.320

27
CN(C)CC(=N)OCc1cccs1
C 1.3994 -1.3896 1.6574
C -1.8863 -0.2235 0.4630
H -1.7851 0.6864 1.0716
C 2.9951 -0.4652 -0.1340
C 3.9439 0.5768 -0.3128
H -4.3342 -0.6352 -0.4337
H -2.0871 1.3361 -2.4712
N -2.4050 0.0425 -0.8626
C 4.0880 1.3481 0.8065
H -1.9493 2.1181 -0.8820
S 3.0795 0.8081 2.0769
O 0.0857 -0.8074 1.5899
C -3.8420 0.2508 -0.8307
H 1.5546 -1.5845 2.7154
C -1.7414 1.1983 -1.4484
H -4.1280 1.1166 -0.2152
H -0.7307 -1.4811 -1.3425
C -0.5435 -0.9126 0.4032
H -0.6648 1.0394 -1.4654
H 2.7047 -1.1767 -0.8909
C 2.4417 -0.4701 1.1175
N -0.0521 -1.5320 -0.5849
H -2.5741 -0.8864 0.9913
H 1.4075 -2.3238 1.1011
H 4.4923 0.7486 -1.2259
H 4.7339 2.1975 0.9501
H -4.2024 0.4207 -1.8437